Conformers of O=CCC1CCC1 (computed, isolated molecules, atoms numbered as in the SMILES, hydrogens last, ±0.1 kcal/mol)

| conformer | shape | energy above the lowest (kcal/mol) |
| --- | --- | --- |
| 1 | O1-C2-C3-C4 -2°; C2-C3-C4-C5 -175° | 0.00 |
| 2 | O1-C2-C3-C4 -2°; C2-C3-C4-C5 -173° | 0.80 |
| 3 | O1-C2-C3-C4 122°; C2-C3-C4-C5 69° | 0.91 |
| 4 | O1-C2-C3-C4 -113°; C2-C3-C4-C5 74° | 1.14 |
| 5 | O1-C2-C3-C4 1°; C2-C3-C4-C5 -55° | 1.38 |